## Reaction thermochemistry (computed, gas phase, 298.15 K, ±0.02 to 0.06 eV)

reaction	heat of reaction (eV)	Gibbs energy of reaction (eV)	log10 K
O=C(NC1(C#Cc2nnn[nH]2)CCNCC1)c1cccc(O)c1 + water (O) ⇌ NC1(C#Cc2nnn[nH]2)CCNCC1 + O=C(O)c1cccc(O)c1	0.125	0.009	-0.1
O=C(NC1(C#Cc2nnn[nH]2)CCNCC1)c1cccc(O)c1 + chlorine (ClCl) ⇌ O=C(NC1(C#Cc2nnn[nH]2)CCNCC1)c1cccc(O)c1Cl + hydrogen chloride (Cl)	-1.117	-1.072	18.1
O=C(NC1(C#Cc2nnn[nH]2)CCNCC1)c1cccc(O)c1 + chlorine (ClCl) ⇌ O=C(NC1(C#Cc2nnn[nH]2)CCNC(Cl)C1)c1cccc(O)c1 + hydrogen chloride (Cl)	-1.443	-1.400	23.7
O=C(NC1(C#Cc2nnn[nH]2)CCNCC1)c1cccc(O)c1 + nitric acid (O[N+](=O)[O-]) ⇌ O=C(NC1(C#Cc2nnn[nH]2)CCNCC1)c1ccc([N+](=O)[O-])c(O)c1 + water (O)	-1.411	-1.310	22.1
O=C(NC1(C#Cc2nnn[nH]2)CCNCC1)c1cccc(O)c1 + methane (C) ⇌ Cc1cccc(O)c1 + O=CNC1(C#Cc2nnn[nH]2)CCNCC1	0.356	0.188	-3.2
O=C(NC1(C#Cc2nnn[nH]2)CCNCC1)c1cccc(O)c1 + chlorine (ClCl) ⇌ O=C(NC1(C#Cc2nnn[nH]2)CCNCC1)c1cc(O)cc(Cl)c1 + hydrogen chloride (Cl)	-1.218	-1.180	20.0
O=C(NC1(C#Cc2nnn[nH]2)CCNCC1)c1cccc(O)c1 + methane (C) ⇌ C#Cc1nnn[nH]1 + CC1(NC(=O)c2cccc(O)c2)CCNCC1	0.280	0.190	-3.2
O=C(NC1(C#Cc2nnn[nH]2)CCNCC1)c1cccc(O)c1 + hydrogen ([H][H]) ⇌ O=C(NC1(C=Cc2nnn[nH]2)CCNCC1)c1cccc(O)c1	-1.903	-1.497	25.3
ON=Cn1ncnc1Cl + chlorine (ClCl) ⇌ ON=Cn1nc(Cl)nc1Cl + hydrogen chloride (Cl)	-1.121	-1.129	19.1
ON=Cn1ncnc1Cl + hydrogen ([H][H]) ⇌ ONCn1ncnc1Cl	-0.903	-0.551	9.3
ON=Cn1ncnc1Cl + nitric acid (O[N+](=O)[O-]) ⇌ O=[N+]([O-])c1nc(Cl)n(C=NO)n1 + water (O)	-0.859	-0.834	14.1
CCc1cnc([N+](=O)[O-])cn1 + chlorine (ClCl) ⇌ CCc1cnc([N+](=O)[O-])c(Cl)n1 + hydrogen chloride (Cl)	-1.091	-1.073	18.1
CCc1cnc([N+](=O)[O-])cn1 + chlorine (ClCl) ⇌ CCc1ncc([N+](=O)[O-])nc1Cl + hydrogen chloride (Cl)	-1.255	-1.221	20.6
CCc1cnc([N+](=O)[O-])cn1 + chlorine (ClCl) ⇌ CC(Cl)c1cnc([N+](=O)[O-])cn1 + hydrogen chloride (Cl)	-1.216	-1.178	19.9
CCc1cnc([N+](=O)[O-])cn1 + chlorine (ClCl) ⇌ O=[N+]([O-])c1cnc(CCCl)cn1 + hydrogen chloride (Cl)	-1.226	-1.186	20.1
CCc1cnc([N+](=O)[O-])cn1 + 3 hydrogen ([H][H]) ⇌ CCc1cnc(N)cn1 + 2 water (O)	-5.134	-4.985	84.3
CCc1cnc([N+](=O)[O-])cn1 + nitric acid (O[N+](=O)[O-]) ⇌ CCc1cnc([N+](=O)[O-])c([N+](=O)[O-])n1 + water (O)	-0.824	-0.761	12.9
CCc1cnc([N+](=O)[O-])cn1 + nitric acid (O[N+](=O)[O-]) ⇌ CCc1ncc([N+](=O)[O-])nc1[N+](=O)[O-] + water (O)	-0.982	-0.914	15.4